**Conformers of Cc1ccc2c(c1)C[C@H](S(C)(=O)=O)[C@@H](Cn1ccnn1)N2, calculated (isolated molecules, atoms numbered as in the SMILES, hydrogens last, ±0.004 eV)**

conformer,shape,relative energy (eV)
1,C8-C9-S10-C11 49°; C9-C14-C15-N16 63°; C14-C15-N16-C17 -98°; hydrogen bond N21-H···N20 2.13 Å,0.000
2,C8-C9-S10-C11 -54°; C9-C14-C15-N16 -171°; C14-C15-N16-C17 94°,0.033
3,C8-C9-S10-C11 46°; C9-C14-C15-N16 -171°; C14-C15-N16-C17 105°; hydrogen bond N21-H···N20 2.15 Å,0.050
4,C8-C9-S10-C11 46°; C9-C14-C15-N16 -170°; C14-C15-N16-C17 102°; hydrogen bond N21-H···N20 2.17 Å,0.050